**Calculated vibrations (gas phase, harmonic)**

CO[C@H]1CC[C@H](C(C)C)[C@H](Cl)C1, C10H19ClO

Harmonic vibrations (cm^-1): 56, 65, 78, 126, 146, 179, 204, 217, 224, 258, 282, 309, 323, 371, 399, 431, 460, 490, 521, 560, 604, 701, 795, 851, 885, 901, 931, 952, 972, 991, 995, 1032, 1052, 1079, 1088, 1136, 1146, 1163, 1169, 1185, 1201, 1217, 1224, 1238, 1273, 1279, 1306, 1317, 1336, 1351, 1358, 1367, 1384, 1400, 1405, 1409, 1421, 1426, 1480, 1482, 1491, 1495, 1502, 1504, 1507, 1511, 1519, 1527, 2972, 2991, 3002, 3024, 3027, 3029, 3036, 3038, 3041, 3061, 3087, 3097, 3101, 3105, 3108, 3116, 3123, 3128, 3138
Zero-point energy: 732.6 kJ/mol
Entropy at 298.15 K (vibrations below 60 cm^-1 counted as 60): 478.2 J/(mol K)
Rotational constants (GHz): 1.374, 0.484, 0.409

CO[C@H]1CC[C@H](C(C)C)[C@@H](Cl)C1, C10H19ClO

Harmonic vibrations (cm^-1): 44, 52, 80, 127, 167, 177, 192, 229, 243, 249, 262, 280, 342, 366, 385, 413, 441, 490, 501, 518, 598, 757, 803, 836, 885, 921, 933, 948, 976, 982, 1006, 1046, 1061, 1073, 1101, 1120, 1150, 1156, 1180, 1185, 1197, 1219, 1223, 1248, 1267, 1278, 1310, 1328, 1336, 1349, 1362, 1373, 1393, 1396, 1405, 1408, 1418, 1425, 1482, 1490, 1494, 1496, 1503, 1506, 1508, 1517, 1518, 1519, 2953, 3000, 3005, 3030, 3030, 3036, 3041, 3049, 3056, 3061, 3079, 3094, 3097, 3106, 3107, 3110, 3111, 3114, 3139
Zero-point energy: 732.5 kJ/mol
Entropy at 298.15 K (vibrations below 60 cm^-1 counted as 60): 479.9 J/(mol K)
Rotational constants (GHz): 1.177, 0.500, 0.390

Nc1ccc(-c2cccs2)[nH]1, C8H8N2S

Harmonic vibrations (cm^-1): 43, 94, 101, 118, 238, 296, 340, 351, 445, 497, 509, 582, 631, 641, 672, 694, 698, 760, 768, 813, 834, 842, 860, 910, 914, 1016, 1037, 1059, 1072, 1101, 1175, 1227, 1256, 1279, 1317, 1378, 1440, 1467, 1482, 1537, 1588, 1637, 1667, 3214, 3228, 3247, 3257, 3261, 3520, 3619, 3660
Zero-point energy: 385.1 kJ/mol
Entropy at 298.15 K (vibrations below 60 cm^-1 counted as 60): 411.5 J/(mol K)
Rotational constants (GHz): 2.770, 0.561, 0.477

COc1ccc2c(Br)c[nH]c2c1, C9H8BrNO

Harmonic vibrations (cm^-1): 60, 116, 124, 182, 217, 245, 266, 325, 339, 410, 425, 440, 470, 551, 598, 614, 636, 754, 761, 778, 817, 818, 826, 961, 966, 1000, 1073, 1104, 1139, 1183, 1191, 1222, 1239, 1274, 1330, 1343, 1385, 1421, 1477, 1498, 1506, 1518, 1547, 1564, 1626, 1678, 3017, 3083, 3157, 3194, 3212, 3216, 3276, 3694
Zero-point energy: 399.9 kJ/mol
Entropy at 298.15 K (vibrations below 60 cm^-1 counted as 60): 427.4 J/(mol K)
Rotational constants (GHz): 2.046, 0.319, 0.276

CS[C@H](NC(=O)c1ccccc1)S(C)(=O)=O, C10H13NO3S2

Harmonic vibrations (cm^-1): 19, 25, 46, 49, 65, 97, 139, 160, 165, 175, 196, 225, 231, 282, 303, 331, 356, 405, 411, 447, 479, 494, 526, 558, 624, 660, 700, 716, 725, 736, 755, 810, 831, 862, 906, 948, 967, 979, 990, 996, 1003, 1014, 1018, 1048, 1095, 1110, 1173, 1177, 1188, 1206, 1218, 1248, 1316, 1334, 1351, 1356, 1357, 1379, 1455, 1461, 1471, 1482, 1499, 1521, 1550, 1630, 1653, 1733, 3054, 3064, 3100, 3145, 3168, 3175, 3175, 3181, 3189, 3200, 3210, 3216, 3644
Zero-point energy: 585.9 kJ/mol
Entropy at 298.15 K (vibrations below 60 cm^-1 counted as 60): 554.4 J/(mol K)
Rotational constants (GHz): 0.857, 0.230, 0.214

COc1ccc(Cl)nc1, C6H6ClNO

Harmonic vibrations (cm^-1): 80, 133, 210, 257, 317, 352, 389, 433, 498, 527, 630, 654, 743, 830, 848, 905, 980, 1032, 1076, 1130, 1154, 1183, 1214, 1269, 1313, 1318, 1405, 1480, 1508, 1513, 1518, 1613, 1640, 3027, 3098, 3166, 3206, 3210, 3226
Zero-point energy: 293.6 kJ/mol
Entropy at 298.15 K (vibrations below 60 cm^-1 counted as 60): 369.9 J/(mol K)
Rotational constants (GHz): 4.906, 0.716, 0.627